**Computed conformers (gas phase, atoms numbered as in the SMILES, hydrogens last, from a machine-learned potential, ±0.1 kcal/mol)**

NC[C@H](O)C(=O)O

conformer: shape, relative energy (kcal/mol)
1: H8-N1-C2-C3 77°; N1-C2-C3-O4 -172°; C2-C3-O4-H13 -134°; C2-C3-C5-O6 134°; C3-C5-O7-H14 9°; hydrogen bond O4-H···O6 2.02 Å; hydrogen bond O7-H···N1 1.80 Å, 0.00
2: H8-N1-C2-C3 83°; N1-C2-C3-O4 50°; C2-C3-O4-H13 -30°; C2-C3-C5-O6 -46°; C3-C5-O7-H14 -3°; hydrogen bond O4-H···N1 2.09 Å; hydrogen bond O7-H···O4 1.93 Å, 1.02
3: H8-N1-C2-C3 160°; N1-C2-C3-O4 -50°; C2-C3-O4-H13 31°; C2-C3-C5-O6 -65°; C3-C5-O7-H14 2°; hydrogen bond O4-H···N1 2.09 Å; hydrogen bond O7-H···O4 1.90 Å, 1.85
4: H8-N1-C2-C3 -66°; N1-C2-C3-O4 -56°; C2-C3-O4-H13 -114°; C2-C3-C5-O6 113°; C3-C5-O7-H14 179°; hydrogen bond O4-H···O6 2.08 Å, 2.80
5: H8-N1-C2-C3 -67°; N1-C2-C3-O4 61°; C2-C3-O4-H13 -179°; C2-C3-C5-O6 -153°; C3-C5-O7-H14 1°; hydrogen bond O7-H···N1 1.76 Å, 3.12

14
NC[C@H](O)C(=O)O conformer 1, 0.00 kcal/mol
N 0.84 1.24 0.85
C -0.48 0.87 0.33
C -0.30 -0.21 -0.74
O -1.52 -0.44 -1.38
C 0.23 -1.52 -0.16
O -0.27 -2.57 -0.46
O 1.27 -1.42 0.66
H 1.33 1.85 0.20
H 0.75 1.76 1.72
H -1.03 1.70 -0.12
H -1.08 0.47 1.14
H 0.45 0.14 -1.46
H -1.61 -1.40 -1.43
H 1.41 -0.46 0.85

14
NC[C@H](O)C(=O)O conformer 2, 1.02 kcal/mol
N 1.41 -0.59 0.64
C 0.01 -1.02 0.57
C -0.69 -0.15 -0.46
O 0.05 -0.12 -1.66
C -0.89 1.26 0.09
O -1.32 1.48 1.20
O -0.57 2.24 -0.76
H 1.50 0.21 1.24
H 2.00 -1.32 1.01
H -0.52 -0.96 1.52
H -0.01 -2.05 0.22
H -1.68 -0.55 -0.68
H 0.97 -0.22 -1.37
H -0.23 1.79 -1.56

14
NC[C@H](O)C(=O)O conformer 3, 1.85 kcal/mol
N -0.02 1.92 0.38
C 0.01 0.52 0.81
C 0.39 -0.32 -0.40
O -0.42 0.02 -1.50
C 0.20 -1.79 -0.07
O 0.86 -2.35 0.76
O -0.77 -2.40 -0.75
H -0.56 2.49 1.02
H 0.91 2.31 0.35
H -0.99 0.25 1.13
H 0.70 0.31 1.63
H 1.45 -0.18 -0.64
H -0.62 0.96 -1.38
H -1.14 -1.74 -1.36

14
NC[C@H](O)C(=O)O conformer 4, 2.80 kcal/mol
N 1.91 0.73 0.95
C 1.03 0.29 -0.12
C -0.41 0.05 0.34
O -0.44 -0.87 1.40
C -1.25 -0.48 -0.80
O -1.71 -1.59 -0.83
O -1.40 0.41 -1.79
H 1.63 1.65 1.28
H 1.83 0.10 1.73
H 1.42 -0.64 -0.52
H 1.03 1.03 -0.92
H -0.85 0.99 0.67
H -0.88 -1.66 1.08
H -1.92 -0.01 -2.48

CP(C)CCc1ccccc1

1: C1-P2-C4-C5 169°; P2-C4-C5-C6 61°; C4-C5-C6-C7 -102°, 0.00
2: C1-P2-C4-C5 -177°; P2-C4-C5-C6 -179°; C4-C5-C6-C7 -90°, 0.45
3: C1-P2-C4-C5 51°; P2-C4-C5-C6 -180°; C4-C5-C6-C7 -88°, 1.29
4: C1-P2-C4-C5 177°; P2-C4-C5-C6 70°; C4-C5-C6-C7 -98°, 1.37
5: C1-P2-C4-C5 -37°; P2-C4-C5-C6 -67°; C4-C5-C6-C7 -58°, 2.18

CO[C@H]1C[C@H](COc2cccc3c2CCCC3)[C@H]1/C(Br)=N/O

1: C1-O2-C3-C4 175°; C4-C5-C6-O7 -52°; C5-C6-O7-C8 -180°; C6-O7-C8-C9 -3°; C5-C18-C19-Br20 38°, 0.00
2: C1-O2-C3-C4 82°; C4-C5-C6-O7 68°; C5-C6-O7-C8 179°; C6-O7-C8-C9 0°; C5-C18-C19-Br20 172°, 0.81
3: C1-O2-C3-C4 162°; C4-C5-C6-O7 -45°; C5-C6-O7-C8 -92°; C6-O7-C8-C9 -14°; C5-C18-C19-Br20 -173°, 2.04
4: C1-O2-C3-C4 83°; C4-C5-C6-O7 -55°; C5-C6-O7-C8 180°; C6-O7-C8-C9 -2°; C5-C18-C19-Br20 -32°, 2.10
5: C1-O2-C3-C4 174°; C4-C5-C6-O7 69°; C5-C6-O7-C8 -177°; C6-O7-C8-C9 -2°; C5-C18-C19-Br20 37°, 2.15

CO[C@H]1C[C@H](COc2cccc3c2CCCC3)[C@@H]1/C(Br)=N\O

1: C1-O2-C3-C4 76°; C4-C5-C6-O7 -168°; C5-C6-O7-C8 174°; C6-O7-C8-C9 8°; C5-C18-C19-Br20 -82°, 0.00
2: C1-O2-C3-C4 75°; C4-C5-C6-O7 70°; C5-C6-O7-C8 -177°; C6-O7-C8-C9 -2°; C5-C18-C19-Br20 -115°, 0.60
3: C1-O2-C3-C4 75°; C4-C5-C6-O7 -163°; C5-C6-O7-C8 -74°; C6-O7-C8-C9 -8°; C5-C18-C19-Br20 -95°, 1.11
4: C1-O2-C3-C4 77°; C4-C5-C6-O7 69°; C5-C6-O7-C8 78°; C6-O7-C8-C9 6°; C5-C18-C19-Br20 62°, 3.46
5: C1-O2-C3-C4 81°; C4-C5-C6-O7 -53°; C5-C6-O7-C8 170°; C6-O7-C8-C9 -78°; C5-C18-C19-Br20 57°, 3.64

CO[C@H]1C[C@@H](COc2cccc3c2CCCC3)[C@H]1/C(Br)=N/O

1: C1-O2-C3-C4 83°; C4-C5-C6-O7 -171°; C5-C6-O7-C8 -143°; C6-O7-C8-C9 -29°; C5-C18-C19-Br20 177°, 0.00
2: C1-O2-C3-C4 -180°; C4-C5-C6-O7 171°; C5-C6-O7-C8 175°; C6-O7-C8-C9 -75°; C5-C18-C19-Br20 -141°, 0.87
3: C1-O2-C3-C4 69°; C4-C5-C6-O7 -83°; C5-C6-O7-C8 177°; C6-O7-C8-C9 1°; C5-C18-C19-Br20 -174°, 1.41
4: C1-O2-C3-C4 172°; C4-C5-C6-O7 -72°; C5-C6-O7-C8 -75°; C6-O7-C8-C9 -8°; C5-C18-C19-Br20 -156°, 1.51
5: C1-O2-C3-C4 162°; C4-C5-C6-O7 -81°; C5-C6-O7-C8 -77°; C6-O7-C8-C9 -5°; C5-C18-C19-Br20 -172°, 2.24

COC(=O)C/C=C\c1cccc(C(=O)OC)c1

1: C1-O2-C3-O4 -1°; O2-C3-C5-C6 -78°; C3-C5-C6-C7 -106°; C6-C7-C8-C9 41°; C11-C12-C13-O14 1°, 0.00
2: C1-O2-C3-O4 -2°; O2-C3-C5-C6 -72°; C3-C5-C6-C7 -104°; C6-C7-C8-C9 -144°; C11-C12-C13-O14 -2°, 0.29
3: C1-O2-C3-O4 3°; O2-C3-C5-C6 160°; C3-C5-C6-C7 -95°; C6-C7-C8-C9 -138°; C11-C12-C13-O14 180°, 0.39
4: C1-O2-C3-O4 1°; O2-C3-C5-C6 -170°; C3-C5-C6-C7 148°; C6-C7-C8-C9 -146°; C11-C12-C13-O14 -180°, 0.40
5: C1-O2-C3-O4 1°; O2-C3-C5-C6 171°; C3-C5-C6-C7 -101°; C6-C7-C8-C9 -138°; C11-C12-C13-O14 1°, 0.67